**Interaction energies, computed (gas phase, molecules kept rigid in the shapes that they have in contact, zero with the same shapes far apart, ±0.1 kcal/mol)**

**dimethyl sulfoxide (CS(C)=O) and nitromethane (C[N+](=O)[O-]), O···C**

distance (Å),energy (kcal/mol)
2.67,-4.4
2.87,-8.4
3.07,-9.4
3.27,-8.9
3.47,-7.8
3.77,-6.1
4.07,-4.7
4.57,-3.0
5.07,-2.0
6.07,-1.0
7.07,-0.6
9.07,-0.2

**fluorine (FF) and sulfur dioxide (O=S=O), F···O**

distance (Å),energy (kcal/mol)
2.36,0.1
2.56,-0.7
2.76,-0.9
2.96,-0.8
3.16,-0.7
3.46,-0.5
3.76,-0.3
4.26,-0.2
4.76,-0.1
5.76,0.0
6.76,0.0
8.76,0.0

**C=C/C(C)=N/C and formamide (NC=O), N···H**

distance (Å),energy (kcal/mol)
1.58,-3.5
1.78,-8.2
1.98,-9.3
2.18,-8.7
2.38,-7.6
2.68,-5.7
2.98,-4.2
3.48,-2.5
3.98,-1.5
4.98,-0.7
5.98,-0.3
7.98,-0.1